Calculated effects of one substituent (gas phase, 298.15 K, machine-learned potential, ±0.6 kcal/mol):

Bond dissociation enthalpy

substituent      molecule                   product                            bond dissociation enthalpy (kcal/mol)
dimethylamino    CN(C)c1ccc2cccnc2c1        CN(C)c1c[c]c2cccnc2c1 + [H]        112.5
tert-butyl       CC(C)(C)c1ccc2cccnc2c1     CC(C)(C)c1c[c]c2cccnc2c1 + [H]     112.5
aminomethyl      NCc1ccc2cccnc2c1           NCc1c[c]c2cccnc2c1 + [H]           112.6
cyclopropyl      c1cnc2cc(C3CC3)ccc2c1      [c]1cc(C2CC2)cc2ncccc12 + [H]      112.6
ethyl            CCc1ccc2cccnc2c1           CCc1c[c]c2cccnc2c1 + [H]           112.7
methyl           Cc1ccc2cccnc2c1            Cc1c[c]c2cccnc2c1 + [H]            112.7
benzyl           c1ccc(Cc2ccc3cccnc3c2)cc1  [c]1cc(Cc2ccccc2)cc2ncccc12 + [H]  112.7
vinyl            C=Cc1ccc2cccnc2c1          C=Cc1c[c]c2cccnc2c1 + [H]          112.7
amino            Nc1ccc2cccnc2c1            Nc1c[c]c2cccnc2c1 + [H]            112.8
phenyl           c1ccc(-c2ccc3cccnc3c2)cc1  [c]1cc(-c2ccccc2)cc2ncccc12 + [H]  112.8
acetyl           CC(=O)c1ccc2cccnc2c1       CC(=O)c1c[c]c2cccnc2c1 + [H]       112.8
acetamido        CC(=O)Nc1ccc2cccnc2c1      CC(=O)Nc1c[c]c2cccnc2c1 + [H]      112.9
methoxy          COc1ccc2cccnc2c1           COc1c[c]c2cccnc2c1 + [H]           112.9
bromo            Brc1ccc2cccnc2c1           Brc1c[c]c2cccnc2c1 + [H]           113.0
chloro           Clc1ccc2cccnc2c1           Clc1c[c]c2cccnc2c1 + [H]           113.1
methoxycarbonyl  COC(=O)c1ccc2cccnc2c1      COC(=O)c1c[c]c2cccnc2c1 + [H]      113.1
acetoxy          CC(=O)Oc1ccc2cccnc2c1      CC(=O)Oc1c[c]c2cccnc2c1 + [H]      113.2
methylsulfonyl   CS(=O)(=O)c1ccc2cccnc2c1   CS(=O)(=O)c1c[c]c2cccnc2c1 + [H]   113.2
fluoro           Fc1ccc2cccnc2c1            Fc1c[c]c2cccnc2c1 + [H]            113.3
cyano            N#Cc1ccc2cccnc2c1          N#Cc1c[c]c2cccnc2c1 + [H]          113.5

substituent      molecule              product                       bond dissociation enthalpy (kcal/mol)
phenyl           c1ccc(-c2ccccn2)cc1   [c]1cccnc1-c1ccccc1 + [H]     111.6
tert-butyl       CC(C)(C)c1ccccn1      CC(C)(C)c1[c]cccn1 + [H]      111.7
vinyl            C=Cc1ccccn1           C=Cc1[c]cccn1 + [H]           112.7
isopropyl        CC(C)c1ccccn1         CC(C)c1[c]cccn1 + [H]         112.7
H                c1ccncc1              [c]1cccnc1 + [H]              113.1
hydroxymethyl    OCc1ccccn1            OCc1[c]cccn1 + [H]            113.2
methylthio       CSc1ccccn1            CSc1[c]cccn1 + [H]            113.5
mercapto         Sc1ccccn1             Sc1[c]cccn1 + [H]             113.5
ethynyl          C#Cc1ccccn1           C#Cc1[c]cccn1 + [H]           113.8
acetamido        CC(=O)Nc1ccccn1       CC(=O)Nc1[c]cccn1 + [H]       114.2
bromo            Brc1ccccn1            Brc1[c]cccn1 + [H]            114.3
cyano            N#Cc1ccccn1           N#Cc1[c]cccn1 + [H]           114.6
hydroxy          Oc1ccccn1             Oc1[c]cccn1 + [H]             114.8
methoxycarbonyl  COC(=O)c1ccccn1       COC(=O)c1[c]cccn1 + [H]       114.8
fluoro           Fc1ccccn1             Fc1[c]cccn1 + [H]             115.0
formyl           O=Cc1ccccn1           O=Cc1[c]cccn1 + [H]           115.1
nitro            O=[N+]([O-])c1ccccn1  O=[N+]([O-])c1[c]cccn1 + [H]  115.3
carbamoyl        NC(=O)c1ccccn1        NC(=O)c1[c]cccn1 + [H]        115.6
carboxy          O=C(O)c1ccccn1        O=C(O)c1[c]cccn1 + [H]        115.8
methylsulfonyl   CS(=O)(=O)c1ccccn1    CS(=O)(=O)c1[c]cccn1 + [H]    115.9

Hydrolysis of the C(=O)-O bond with O

substituent     molecule                       product                            reaction enthalpy (kcal/mol)
vinyl           C=CC(O)C(=O)OCC(N)=O           C=CC(O)C(=O)O + NC(=O)CO           1.3
H               NC(=O)COC(=O)CO                NC(=O)CO + O=C(O)CO                1.4
acetamido       CC(=O)NC(O)C(=O)OCC(N)=O       CC(=O)NC(O)C(=O)O + NC(=O)CO       1.4
methyl          CC(O)C(=O)OCC(N)=O             CC(O)C(=O)O + NC(=O)CO             1.5
acetyl          CC(=O)C(O)C(=O)OCC(N)=O        CC(=O)C(O)C(=O)O + NC(=O)CO        1.5
carbamoyl       NC(=O)COC(=O)C(O)C(N)=O        NC(=O)C(O)C(=O)O + NC(=O)CO        1.6
cyclopropyl     NC(=O)COC(=O)C(O)C1CC1         NC(=O)CO + O=C(O)C(O)C1CC1         1.6
formyl          NC(=O)COC(=O)C(O)C=O           NC(=O)CO + O=CC(O)C(=O)O           1.9
fluoro          NC(=O)COC(=O)C(O)F             NC(=O)CO + O=C(O)C(O)F             2.5
dimethylamino   CN(C)C(O)C(=O)OCC(N)=O         CN(C)C(O)C(=O)O + NC(=O)CO         2.5
amino           NC(=O)COC(=O)C(N)O             NC(=O)CO + NC(O)C(=O)O             2.8
chloro          NC(=O)COC(=O)C(O)Cl            NC(=O)CO + O=C(O)C(O)Cl            3.1
bromo           NC(=O)COC(=O)C(O)Br            NC(=O)CO + O=C(O)C(O)Br            3.3
mercapto        NC(=O)COC(=O)C(O)S             NC(=O)CO + O=C(O)C(O)S             3.5
nitro           NC(=O)COC(=O)C(O)[N+](=O)[O-]  NC(=O)CO + O=C(O)C(O)[N+](=O)[O-]  3.6
methoxy         COC(O)C(=O)OCC(N)=O            COC(O)C(=O)O + NC(=O)CO            3.6
methylthio      CSC(O)C(=O)OCC(N)=O            CSC(O)C(=O)O + NC(=O)CO            4.4
aminomethyl     NCC(O)C(=O)OCC(N)=O            NC(=O)CO + NCC(O)C(=O)O            4.5
methylsulfonyl  CS(=O)(=O)C(O)C(=O)OCC(N)=O    CS(=O)(=O)C(O)C(=O)O + NC(=O)CO    4.9
hydroxymethyl   NC(=O)COC(=O)C(O)CO            NC(=O)CO + O=C(O)C(O)CO            4.9